**Computed bond dissociation enthalpy by substituent (isolated molecules, 298.15 K, machine-learned potential, ±0.5 kcal/mol)**

substituent,molecule,product,bond dissociation enthalpy (kcal/mol)
aminomethyl,NCc1ccc(C=O)o1,NCc1[c]cc(C=O)o1 + [H],120.0
ethyl,CCc1ccc(C=O)o1,CCc1[c]cc(C=O)o1 + [H],120.1
methyl,Cc1ccc(C=O)o1,Cc1[c]cc(C=O)o1 + [H],120.0
fluoro,O=Cc1ccc(F)o1,O=Cc1c[c]c(F)o1 + [H],122.1
cyano,N#Cc1ccc(C=O)o1,N#Cc1[c]cc(C=O)o1 + [H],121.3
benzyl,O=Cc1ccc(Cc2ccccc2)o1,O=Cc1c[c]c(Cc2ccccc2)o1 + [H],120.6
acetoxy,CC(=O)Oc1ccc(C=O)o1,CC(=O)Oc1[c]cc(C=O)o1 + [H],121.1
chloro,O=Cc1ccc(Cl)o1,O=Cc1c[c]c(Cl)o1 + [H],121.4
isopropyl,CC(C)c1ccc(C=O)o1,CC(C)c1[c]cc(C=O)o1 + [H],120.0
hydroxymethyl,O=Cc1ccc(CO)o1,O=Cc1c[c]c(CO)o1 + [H],120.4
formyl,O=Cc1ccc(C=O)o1,O=Cc1[c]cc(C=O)o1 + [H],121.3
nitro,O=Cc1ccc([N+](=O)[O-])o1,O=Cc1c[c]c([N+](=O)[O-])o1 + [H],122.3
dimethylamino,CN(C)c1ccc(C=O)o1,CN(C)c1[c]cc(C=O)o1 + [H],120.4
mercapto,O=Cc1ccc(S)o1,O=Cc1c[c]c(S)o1 + [H],121.6
phenyl,O=Cc1ccc(-c2ccccc2)o1,O=Cc1c[c]c(-c2ccccc2)o1 + [H],119.7
carboxy,O=Cc1ccc(C(=O)O)o1,O=Cc1c[c]c(C(=O)O)o1 + [H],121.1
methoxycarbonyl,COC(=O)c1ccc(C=O)o1,COC(=O)c1[c]cc(C=O)o1 + [H],121.0
vinyl,C=Cc1ccc(C=O)o1,C=Cc1[c]cc(C=O)o1 + [H],120.1
tert-butyl,CC(C)(C)c1ccc(C=O)o1,CC(C)(C)c1[c]cc(C=O)o1 + [H],119.8
carbamoyl,NC(=O)c1ccc(C=O)o1,NC(=O)c1[c]cc(C=O)o1 + [H],121.7

substituent,molecule,product,bond dissociation enthalpy (kcal/mol)
tert-butyl,CC(C)(C)c1cccc(C=O)c1,CC(C)(C)c1c[c]cc(C=O)c1 + [H],112.7
propynyl,CC#Cc1cccc(C=O)c1,CC#Cc1c[c]cc(C=O)c1 + [H],112.9
benzyl,O=Cc1cccc(Cc2ccccc2)c1,O=Cc1c[c]cc(Cc2ccccc2)c1 + [H],112.8
hydroxymethyl,O=Cc1cccc(CO)c1,O=Cc1c[c]cc(CO)c1 + [H],113.0
4-methylphenyl,Cc1ccc(-c2cccc(C=O)c2)cc1,Cc1ccc(-c2c[c]cc(C=O)c2)cc1 + [H],112.9
aminomethyl,NCc1cccc(C=O)c1,NCc1c[c]cc(C=O)c1 + [H],112.7
vinyl,C=Cc1cccc(C=O)c1,C=Cc1c[c]cc(C=O)c1 + [H],112.9
carbamoyl,NC(=O)c1cccc(C=O)c1,NC(=O)c1c[c]cc(C=O)c1 + [H],113.3
acetamido,CC(=O)Nc1cccc(C=O)c1,CC(=O)Nc1c[c]cc(C=O)c1 + [H],113.0
ethyl,CCc1cccc(C=O)c1,CCc1c[c]cc(C=O)c1 + [H],112.7
nitro,O=Cc1cccc([N+](=O)[O-])c1,O=Cc1c[c]cc([N+](=O)[O-])c1 + [H],113.7
methoxymethyl,COCc1cccc(C=O)c1,COCc1c[c]cc(C=O)c1 + [H],112.9
dimethylphosphino,CP(C)c1cccc(C=O)c1,CP(C)c1c[c]cc(C=O)c1 + [H],112.5
H,O=Cc1ccccc1,O=Cc1c[c]ccc1 + [H],112.9
fluoro,O=Cc1cccc(F)c1,O=Cc1c[c]cc(F)c1 + [H],113.4
cyano,N#Cc1cccc(C=O)c1,N#Cc1c[c]cc(C=O)c1 + [H],113.6

substituent,molecule,product,bond dissociation enthalpy (kcal/mol)
carboxymethyl,COC(=O)CC(CO)CC(=O)O,[CH2]C(CC(=O)O)CC(=O)OC + [OH],96.1
H,COC(=O)CCCO,[CH2]CCC(=O)OC + [OH],95.8
allyl,C=CCC(CO)CC(=O)OC,[CH2]C(CC=C)CC(=O)OC + [OH],94.5
fluoro,COC(=O)CC(F)CO,[CH2]C(F)CC(=O)OC + [OH],96.2
trimethylsilyl,COC(=O)CC(CO)[Si](C)(C)C,[CH2]C(CC(=O)OC)[Si](C)(C)C + [OH],93.7
2-thienyl,COC(=O)CC(CO)c1cccs1,[CH2]C(CC(=O)OC)c1cccs1 + [OH],95.4